Calculated reaction enthalpies from bond strengths (isolated molecules, 298.15 K, bond dissociation enthalpies in kcal/mol, machine-learned potential, ±0.6 kcal/mol)

C=CC1CCN(NC(C)=O)CC1 + chlorine, ClCl → C=CC1(Cl)CCN(NC(C)=O)CC1 + hydrogen chloride, Cl; broken C-H in C=CC1CCN(NC(C)=O)CC1 84.3, Cl-Cl in chlorine, ClCl 57.8; formed C-Cl in C=CC1(Cl)CCN(NC(C)=O)CC1 70.6, H-Cl in hydrogen chloride, Cl 103.0; ΔH 142.1 - 173.6 = -31.5 kcal/mol